# Conformers (computed, isolated molecules, atoms numbered as in the SMILES, hydrogens last, ±0.4 kJ/mol)

## N#Cc1ccc(COCc2ccc(Cl)cc2)cc1

conformer: shape | energy above the lowest (kJ/mol)
- 1: C5-C6-C7-O8 50°; C6-C7-O8-C9 63°; C7-O8-C9-C10 61°; O8-C9-C10-C11 56° | 0.00
- 2: C5-C6-C7-O8 124°; C6-C7-O8-C9 -91°; C7-O8-C9-C10 61°; O8-C9-C10-C11 -119° | 1.78
- 3: C5-C6-C7-O8 -51°; C6-C7-O8-C9 -66°; C7-O8-C9-C10 88°; O8-C9-C10-C11 59° | 2.93
- 4: C5-C6-C7-O8 -154°; C6-C7-O8-C9 -174°; C7-O8-C9-C10 -67°; O8-C9-C10-C11 137° | 3.49

## N#Cc1ccc(COCc2ccc(F)cc2)cc1

- 1: C5-C6-C7-O8 49°; C6-C7-O8-C9 64°; C7-O8-C9-C10 61°; O8-C9-C10-C11 58° | 0.00
- 2: C5-C6-C7-O8 133°; C6-C7-O8-C9 -65°; C7-O8-C9-C10 -63°; O8-C9-C10-C11 124° | 0.11
- 3: C5-C6-C7-O8 54°; C6-C7-O8-C9 91°; C7-O8-C9-C10 -61°; O8-C9-C10-C11 -59° | 2.74
- 4: C5-C6-C7-O8 155°; C6-C7-O8-C9 173°; C7-O8-C9-C10 66°; O8-C9-C10-C11 46° | 3.47
- 5: C5-C6-C7-O8 36°; C6-C7-O8-C9 71°; C7-O8-C9-C10 179°; O8-C9-C10-C11 143° | 5.02

## N#Cc1ccc(COCc2ccccc2)cc1

- 1: C5-C6-C7-O8 -49°; C6-C7-O8-C9 -63°; C7-O8-C9-C10 -61°; O8-C9-C10-C11 123° | 0.00
- 2: C5-C6-C7-O8 125°; C6-C7-O8-C9 -90°; C7-O8-C9-C10 61°; O8-C9-C10-C11 -119° | 2.44
- 3: C5-C6-C7-O8 174°; C6-C7-O8-C9 177°; C7-O8-C9-C10 67°; O8-C9-C10-C11 52° | 2.77
- 4: C5-C6-C7-O8 178°; C6-C7-O8-C9 179°; C7-O8-C9-C10 -68°; O8-C9-C10-C11 134° | 2.79

## N#Cc1ccc(COCc2ccncc2)cc1

- 1: C5-C6-C7-O8 126°; C6-C7-O8-C9 -62°; C7-O8-C9-C10 -62°; O8-C9-C10-C11 130° | 0.00
- 2: C5-C6-C7-O8 -50°; C6-C7-O8-C9 -64°; C7-O8-C9-C10 -64°; O8-C9-C10-C11 136° | 0.18
- 3: C5-C6-C7-O8 -48°; C6-C7-O8-C9 -65°; C7-O8-C9-C10 -66°; O8-C9-C10-C11 140° | 0.35
- 4: C5-C6-C7-O8 -29°; C6-C7-O8-C9 176°; C7-O8-C9-C10 70°; O8-C9-C10-C11 33° | 2.77
- 5: C5-C6-C7-O8 -37°; C6-C7-O8-C9 -69°; C7-O8-C9-C10 -176°; O8-C9-C10-C11 19° | 2.86

## NC(=O)COCC(=O)O

- 1: H10-N1-C2-O3 -1°; N1-C2-C4-O5 10°; C2-C4-O5-C6 82°; C4-O5-C6-C7 -132°; O5-C6-C7-O8 21°; hydrogen bond N1-H···O8 2.11 Å | 0.00
- 2: H10-N1-C2-O3 -2°; N1-C2-C4-O5 9°; C2-C4-O5-C6 -177°; C4-O5-C6-C7 76°; O5-C6-C7-O8 -1° | 1.49
- 3: H10-N1-C2-O3 -169°; N1-C2-C4-O5 28°; C2-C4-O5-C6 -140°; C4-O5-C6-C7 82°; O5-C6-C7-O8 5°; hydrogen bond N1-H···O8 2.25 Å | 2.12
- 4: H10-N1-C2-O3 -179°; N1-C2-C4-O5 -1°; C2-C4-O5-C6 179°; C4-O5-C6-C7 179°; O5-C6-C7-O8 1° | 3.74
- 5: H10-N1-C2-O3 -8°; N1-C2-C4-O5 15°; C2-C4-O5-C6 83°; C4-O5-C6-C7 76°; O5-C6-C7-O8 -3° | 4.36

## NC(=O)COCC=O

- 1: H9-N1-C2-O3 -2°; N1-C2-C4-O5 13°; C2-C4-O5-C6 81°; C4-O5-C6-C7 -129°; O5-C6-C7-O8 13°; hydrogen bond N1-H···O8 2.12 Å | 0.00
- 2: H9-N1-C2-O3 178°; N1-C2-C4-O5 -9°; C2-C4-O5-C6 176°; C4-O5-C6-C7 -76°; O5-C6-C7-O8 1° | 2.21
- 3: H9-N1-C2-O3 7°; N1-C2-C4-O5 -29°; C2-C4-O5-C6 138°; C4-O5-C6-C7 -84°; O5-C6-C7-O8 -2°; hydrogen bond N1-H···O8 2.23 Å | 2.86
- 4: H9-N1-C2-O3 -180°; N1-C2-C4-O5 0°; C2-C4-O5-C6 -179°; C4-O5-C6-C7 -179°; O5-C6-C7-O8 0° | 2.96